Computed conformers (gas phase, atoms numbered as in the SMILES, hydrogens last, from a machine-learned potential, ±0.4 kJ/mol)

**BrCOc1cnncn1**

{"conformer": "1", "shape": "Br1-C2-O3-C4 80°; C2-O3-C4-C5 -174°", "energy_above_the_lowest_kj_per_mol": 0.0}
{"conformer": "2", "shape": "Br1-C2-O3-C4 180°; C2-O3-C4-C5 180°", "energy_above_the_lowest_kj_per_mol": 9.1}
{"conformer": "3", "shape": "Br1-C2-O3-C4 179°; C2-O3-C4-C5 1°", "energy_above_the_lowest_kj_per_mol": 31.7}

**CCCC(=O)OCOC(C)=O**

{"conformer": "1", "shape": "C1-C2-C3-C4 69°; C2-C3-C4-O5 19°; C3-C4-O6-C7 -176°; C4-O6-C7-O8 83°; O6-C7-O8-C9 84°", "energy_above_the_lowest_kj_per_mol": 0.0}
{"conformer": "2", "shape": "C1-C2-C3-C4 -64°; C2-C3-C4-O5 -53°; C3-C4-O6-C7 -177°; C4-O6-C7-O8 81°; O6-C7-O8-C9 81°", "energy_above_the_lowest_kj_per_mol": 1.1}
{"conformer": "3", "shape": "C1-C2-C3-C4 -69°; C2-C3-C4-O5 -19°; C3-C4-O6-C7 175°; C4-O6-C7-O8 -81°; O6-C7-O8-C9 177°", "energy_above_the_lowest_kj_per_mol": 3.3}
{"conformer": "4", "shape": "C1-C2-C3-C4 69°; C2-C3-C4-O5 16°; C3-C4-O6-C7 -175°; C4-O6-C7-O8 178°; O6-C7-O8-C9 -81°", "energy_above_the_lowest_kj_per_mol": 3.3}
{"conformer": "5", "shape": "C1-C2-C3-C4 69°; C2-C3-C4-O5 17°; C3-C4-O6-C7 -180°; C4-O6-C7-O8 -179°; O6-C7-O8-C9 81°", "energy_above_the_lowest_kj_per_mol": 3.5}

**OCC[C@@H]1CC[C@H](CO)Cc2[nH]cnc21**

{"conformer": "1", "shape": "H16-O1-C2-C3 -78°; O1-C2-C3-C4 51°; C2-C3-C4-C5 177°; C6-C7-C8-O9 178°; C7-C8-O9-H29 -178°; hydrogen bond O1-H···N14 2.06 Å", "energy_above_the_lowest_kj_per_mol": 0.0}
{"conformer": "2", "shape": "H16-O1-C2-C3 -77°; O1-C2-C3-C4 51°; C2-C3-C4-C5 177°; C6-C7-C8-O9 61°; C7-C8-O9-H29 66°; hydrogen bond O1-H···N14 2.06 Å", "energy_above_the_lowest_kj_per_mol": 4.4}
{"conformer": "3", "shape": "H16-O1-C2-C3 -80°; O1-C2-C3-C4 49°; C2-C3-C4-C5 176°; C6-C7-C8-O9 179°; C7-C8-O9-H29 -179°; hydrogen bond O1-H···N14 2.03 Å", "energy_above_the_lowest_kj_per_mol": 9.0}
{"conformer": "4", "shape": "H16-O1-C2-C3 61°; O1-C2-C3-C4 -78°; C2-C3-C4-C5 -159°; C6-C7-C8-O9 -178°; C7-C8-O9-H29 -71°; hydrogen bond O1-H···N14 1.89 Å", "energy_above_the_lowest_kj_per_mol": 14.4}
{"conformer": "5", "shape": "H16-O1-C2-C3 -46°; O1-C2-C3-C4 100°; C2-C3-C4-C5 68°; C6-C7-C8-O9 174°; C7-C8-O9-H29 -70°; hydrogen bond O1-H···N14 1.94 Å", "energy_above_the_lowest_kj_per_mol": 15.8}

**C#C/C=C/[C@@H]1C[C@@H]1c1ccc(C(F)(F)F)cc1**

{"conformer": "1", "shape": "C3-C4-C5-C6 -147°; C6-C7-C8-C9 43°; C10-C11-C12-F13 93°", "energy_above_the_lowest_kj_per_mol": 0.0}
{"conformer": "2", "shape": "C3-C4-C5-C6 -25°; C6-C7-C8-C9 -9°; C10-C11-C12-F13 105°", "energy_above_the_lowest_kj_per_mol": 4.8}
{"conformer": "3", "shape": "C3-C4-C5-C6 -13°; C6-C7-C8-C9 -158°; C10-C11-C12-F13 47°", "energy_above_the_lowest_kj_per_mol": 5.8}
{"conformer": "4", "shape": "C3-C4-C5-C6 -12°; C6-C7-C8-C9 30°; C10-C11-C12-F13 99°", "energy_above_the_lowest_kj_per_mol": 6.0}

**C#C/C=C/[C@@H]1C[C@H]1c1ccc(C(F)(F)F)cc1**

{"conformer": "1", "shape": "C3-C4-C5-C6 -149°; C6-C7-C8-C9 -150°; C10-C11-C12-F13 -33°", "energy_above_the_lowest_kj_per_mol": 0.0}
{"conformer": "2", "shape": "C3-C4-C5-C6 -14°; C6-C7-C8-C9 -148°; C10-C11-C12-F13 46°", "energy_above_the_lowest_kj_per_mol": 4.5}
{"conformer": "3", "shape": "C3-C4-C5-C6 90°; C6-C7-C8-C9 133°; C10-C11-C12-F13 136°", "energy_above_the_lowest_kj_per_mol": 10.1}
{"conformer": "4", "shape": "C3-C4-C5-C6 -19°; C6-C7-C8-C9 123°; C10-C11-C12-F13 -155°", "energy_above_the_lowest_kj_per_mol": 10.2}

**CS[C@@H]1CCC=C[C@@H]1[N+](=O)[O-]**

{"conformer": "1", "shape": "C1-S2-C3-C4 -174°; C7-C8-N9-O10 125°", "energy_above_the_lowest_kj_per_mol": 0.0}
{"conformer": "2", "shape": "C1-S2-C3-C4 -155°; C7-C8-N9-O10 -16°", "energy_above_the_lowest_kj_per_mol": 2.7}
{"conformer": "3", "shape": "C1-S2-C3-C4 50°; C7-C8-N9-O10 125°", "energy_above_the_lowest_kj_per_mol": 4.3}
{"conformer": "4", "shape": "C1-S2-C3-C4 -71°; C7-C8-N9-O10 129°", "energy_above_the_lowest_kj_per_mol": 8.4}
{"conformer": "5", "shape": "C1-S2-C3-C4 79°; C7-C8-N9-O10 166°", "energy_above_the_lowest_kj_per_mol": 12.4}